# Calculated isomers (isolated molecules, 298.15 K, from a machine-learned potential, ±1.1 kJ/mol)

## C13H13N3O

{"isomer": "OCCc1ccncc1/C=N\\c1ccccn1", "relative_enthalpy_kj_per_mol": 14.5}
{"isomer": "OCCc1ccncc1/C=N/c1ccccn1", "relative_enthalpy_kj_per_mol": 0.0}

## C12H11NO3S

{"isomer": "C[S@@](=O)/C=C\\C(=O)OCc1ccc(C#N)cc1", "relative_enthalpy_kj_per_mol": 10.7}
{"isomer": "C[S@@](=O)/C=C/C(=O)OCc1ccc(C#N)cc1", "relative_enthalpy_kj_per_mol": 0.0}